Computed bond dissociation enthalpies (gas phase, 298.15 K, some bonds left out, ±2 kJ/mol)

CC(C)C1(NCC2Cc3nn[nH]c3CN2)NCCc2cnccc21

bond	radicals formed	bond dissociation enthalpy (kJ/mol)
C-H	CC(C)C1(NCC2Cc3nn[nH]c3CN2)NCCc2cnc[c]c21 + hydrogen atom, [H]	466
C-H	CC(C)C1(NCC2Cc3nn[nH]c3CN2)NCCc2cn[c]cc21 + hydrogen atom, [H]	449
C-H	CC(C)C1(NCC2Cc3nn[nH]c3CN2)NCCc2[c]nccc21 + hydrogen atom, [H]	449
C-H	[CH2]C(C)C1(NCC2Cc3nn[nH]c3CN2)NCCc2cnccc21 + hydrogen atom, [H]	424
N-H	CC(C)C1(NCC2CC3=C(CN2)[N]N=N3)NCCc2cnccc21 + hydrogen atom, [H]	423
N-H	CC(C)C1(NCC2Cc3nn[nH]c3C[N]2)NCCc2cnccc21 + hydrogen atom, [H]	405
C-H	C[C](C)C1(NCC2Cc3nn[nH]c3CN2)NCCc2cnccc21 + hydrogen atom, [H]	401
N-H	CC(C)C1([N]CC2Cc3nn[nH]c3CN2)NCCc2cnccc21 + hydrogen atom, [H]	395
N-H	CC(C)C1(NCC2Cc3nn[nH]c3CN2)[N]CCc2cnccc21 + hydrogen atom, [H]	393
C-H	CC(C)C1(N[CH]C2Cc3nn[nH]c3CN2)NCCc2cnccc21 + hydrogen atom, [H]	385
C-H	CC(C)C1(NCC2[CH]c3nn[nH]c3CN2)NCCc2cnccc21 + hydrogen atom, [H]	385
C-H	CC(C)C1(NCC2Cc3nn[nH]c3CN2)N[CH]Cc2cnccc21 + hydrogen atom, [H]	380
C-H	CC(C)C1(NC[C]2Cc3nn[nH]c3CN2)NCCc2cnccc21 + hydrogen atom, [H]	379
C-C	methyl radical, [CH3] + C[CH]C1(NCC2Cc3nn[nH]c3CN2)NCCc2cnccc21	365
C-H	CC(C)C1(NCC2Cc3nn[nH]c3CN2)NC[CH]c2cnccc21 + hydrogen atom, [H]	359
C-N	CC(C)C1([NH])NCCc2cnccc21 + [CH2]C1Cc2nn[nH]c2CN1	346
C-H	CC(C)C1(NCC2Cc3nn[nH]c3[CH]N2)NCCc2cnccc21 + hydrogen atom, [H]	336
C-C	[CH2]NC1(C(C)C)NCCc2cnccc21 + [CH]1Cc2nn[nH]c2CN1	324
C-C	isopropyl radical, C[CH]C + c1cc2c(cn1)CCN[C]2NCC1Cc2nn[nH]c2CN1	265
C-N	CC(C)[C]1NCCc2cnccc21 + [NH]CC1Cc2nn[nH]c2CN1	260

CC(C)C1(NN)CC1C(C)(C)C

bond	radicals formed	bond dissociation enthalpy (kJ/mol)
C-H	CC(C)C1(NN)[CH]C1C(C)(C)C + hydrogen atom, [H]	450
C-H	CC(C)C1(NN)C[C]1C(C)(C)C + hydrogen atom, [H]	436
C-H	[CH2]C(C)C1(NN)CC1C(C)(C)C + hydrogen atom, [H]	423
C-H	[CH2]C(C)(C)C1CC1(NN)C(C)C + hydrogen atom, [H]	420
C-H	C[C](C)C1(NN)CC1C(C)(C)C + hydrogen atom, [H]	396
C-C	CC(C)C1(NN)[CH]C1 + tert-butyl radical, C[C](C)C	387
C-C	methyl radical, [CH3] + C[CH]C1(NN)CC1C(C)(C)C	356
C-C	isopropyl radical, C[CH]C + CC(C)(C)C1C[C]1NN	354
C-C	C[C](C)C1CC1(NN)C(C)C + methyl radical, [CH3]	350
N-H	CC(C)C1(N[NH])CC1C(C)(C)C + hydrogen atom, [H]	332
N-H	CC(C)C1([N]N)CC1C(C)(C)C + hydrogen atom, [H]	326
C-N	CC(C)[C]1CC1C(C)(C)C + [NH]N	298
N-N	CC(C)C1([NH])CC1C(C)(C)C + amino radical, [NH2]	240

CC(C)C1(O)C(C(F)(F)F)C1(C)S

bond	radicals formed	bond dissociation enthalpy (kJ/mol)
C-F	CC(C)C1(O)C([C](F)F)C1(C)S + fluorine atom, [F]	524
C-H	CC(C)C1(O)[C](C(F)(F)F)C1(C)S + hydrogen atom, [H]	450
C-C	CC(C)C1(O)[CH]C1(C)S + F[C](F)F	437
C-H	[CH2]C(C)C1(O)C(C(F)(F)F)C1(C)S + hydrogen atom, [H]	430
C-O	CC(C)[C]1C(C(F)(F)F)C1(C)S + hydroxyl radical, [OH]	420
C-H	[CH2]C1(S)C(C(F)(F)F)C1(O)C(C)C + hydrogen atom, [H]	417
C-H	C[C](C)C1(O)C(C(F)(F)F)C1(C)S + hydrogen atom, [H]	406
C-C	isopropyl radical, C[CH]C + CC1(S)[C](O)C1C(F)(F)F	392
C-C	CC(C)C1(O)[C](S)C1C(F)(F)F + methyl radical, [CH3]	380
C-C	methyl radical, [CH3] + C[CH]C1(O)C(C(F)(F)F)C1(C)S	366
S-H	CC(C)C1(O)C(C(F)(F)F)C1(C)[S] + hydrogen atom, [H]	355
C-S	C[C]1C(C(F)(F)F)C1(O)C(C)C + sulfanyl radical, [SH]	336

CC(C)C1(P(C)C)SC(OC(F)(F)F)CCC1C#N

bond	radicals formed	bond dissociation enthalpy (kJ/mol)
C-F	CC(C)C1(P(C)C)SC(O[C](F)F)CCC1C#N + fluorine atom, [F]	530
C-C	CC(C)C1(P(C)C)[CH]CCC(OC(F)(F)F)S1 + [C]#N	480
C-H	[CH2]C(C)C1(P(C)C)SC(OC(F)(F)F)CCC1C#N + hydrogen atom, [H]	422
C-H	CC(C)C1(P(C)C)SC(OC(F)(F)F)[CH]CC1C#N + hydrogen atom, [H]	420
C-H	CC(C)C1(P(C)C)SC(OC(F)(F)F)C[CH]C1C#N + hydrogen atom, [H]	417
C-O	CC(C)C1(P(C)C)SC([O])CCC1C#N + F[C](F)F	415
C-H	[CH2]P(C)C1(C(C)C)SC(OC(F)(F)F)CCC1C#N + hydrogen atom, [H]	403
C-H	CC(C)C1(P(C)C)S[C](OC(F)(F)F)CCC1C#N + hydrogen atom, [H]	401
C-H	C[C](C)C1(P(C)C)SC(OC(F)(F)F)CCC1C#N + hydrogen atom, [H]	388
C-O	CC(C)C1(P(C)C)S[CH]CCC1C#N + [O]C(F)(F)F	381
C-H	CC(C)C1(P(C)C)SC(OC(F)(F)F)CC[C]1C#N + hydrogen atom, [H]	368
C-C	methyl radical, [CH3] + C[CH]C1(P(C)C)SC(OC(F)(F)F)CCC1C#N	346
C-P	C[P]C1(C(C)C)SC(OC(F)(F)F)CCC1C#N + methyl radical, [CH3]	301
C-C	isopropyl radical, C[CH]C + CP(C)[C]1SC(OC(F)(F)F)CCC1C#N	294
C-P	CC(C)[C]1SC(OC(F)(F)F)CCC1C#N + C[P]C	254

CC(C)C1(S(N)(=O)=O)CCCC(N)C1

bond	radicals formed	bond dissociation enthalpy (kJ/mol)
N-H	CC(C)C1(S([NH])(=O)=O)CCCC(N)C1 + hydrogen atom, [H]	443
C-H	[CH2]C(C)C1(S(N)(=O)=O)CCCC(N)C1 + hydrogen atom, [H]	425
N-H	CC(C)C1(S(N)(=O)=O)CCCC([NH])C1 + hydrogen atom, [H]	422
C-H	CC(C)C1(S(N)(=O)=O)[CH]C(N)CCC1 + hydrogen atom, [H]	418
C-H	CC(C)C1(S(N)(=O)=O)CC[CH]C(N)C1 + hydrogen atom, [H]	418
C-H	CC(C)C1(S(N)(=O)=O)C[CH]CC(N)C1 + hydrogen atom, [H]	411
C-H	CC(C)C1(S(N)(=O)=O)[CH]CCC(N)C1 + hydrogen atom, [H]	403
C-H	C[C](C)C1(S(N)(=O)=O)CCCC(N)C1 + hydrogen atom, [H]	383
C-H	CC(C)C1(S(N)(=O)=O)CCC[C](N)C1 + hydrogen atom, [H]	377
C-N	CC(C)C1(S(N)(=O)=O)C[CH]CCC1 + amino radical, [NH2]	359
C-C	methyl radical, [CH3] + C[CH]C1(S(N)(=O)=O)CCCC(N)C1	342
C-C	isopropyl radical, C[CH]C + NC1CCC[C](S(N)(=O)=O)C1	336
N-S	CC(C)C1([S](=O)=O)CCCC(N)C1 + amino radical, [NH2]	307
C-S	CC(C)[C]1CCCC(N)C1 + N[S](=O)=O	291